## Proton affinities of CC(C)c1cccc(CCO)c1, calculated (isolated molecules, 298.15 K, machine-learned potential, ±0.02 eV)

{"ion_formed": "CC(C)c1cccc(CC[OH2+])c1", "atom": "O", "proton_affinity_ev": 8.508}